# Calculated electron affinities of radicals (isolated molecules, 298.15 K, machine-learned potential, ±0.03 eV)

{"radical": "CC(=O)c1ccc2cc(C[NH])oc2c1", "anion": "CC(=O)c1ccc2cc(C[NH-])oc2c1", "electron_affinity_ev": 1.420}
{"radical": "[CH2]C(=O)c1ccc2cc(N)oc2c1", "anion": "[CH2-]C(=O)c1ccc2cc(N)oc2c1", "electron_affinity_ev": 1.970}
{"radical": "[CH2]C(=O)c1ccc2cc(C3CC3)oc2c1", "anion": "[CH2-]C(=O)c1ccc2cc(C3CC3)oc2c1", "electron_affinity_ev": 2.021}
{"radical": "[CH2]C(=O)c1ccc2cc(O)oc2c1", "anion": "[CH2-]C(=O)c1ccc2cc(O)oc2c1", "electron_affinity_ev": 2.080}
{"radical": "[CH2]C(=O)c1ccc2ccoc2c1", "anion": "[CH2-]C(=O)c1ccc2ccoc2c1", "electron_affinity_ev": 2.114}
{"radical": "[CH2]C(=O)c1ccc2cc(CN)oc2c1", "anion": "[CH2-]C(=O)c1ccc2cc(CN)oc2c1", "electron_affinity_ev": 2.137}
{"radical": "[CH2]C(=O)c1ccc2cc(F)oc2c1", "anion": "[CH2-]C(=O)c1ccc2cc(F)oc2c1", "electron_affinity_ev": 2.197}
{"radical": "[CH2]C(=O)c1ccc2cc(S)oc2c1", "anion": "[CH2-]C(=O)c1ccc2cc(S)oc2c1", "electron_affinity_ev": 2.211}
{"radical": "[CH2]C(=O)c1ccc2cc(C(N)=O)oc2c1", "anion": "[CH2-]C(=O)c1ccc2cc(C(N)=O)oc2c1", "electron_affinity_ev": 2.344}
{"radical": "[CH2]C(=O)c1ccc2cc(C(C)=O)oc2c1", "anion": "[CH2-]C(=O)c1ccc2cc(C(C)=O)oc2c1", "electron_affinity_ev": 2.369}
{"radical": "CC(=O)c1ccc2cc([NH])oc2c1", "anion": "CC(=O)c1ccc2cc([NH-])oc2c1", "electron_affinity_ev": 2.375}
{"radical": "[CH2]C(=O)c1cc2ccc(C(C)=O)cc2o1", "anion": "[CH2-]C(=O)c1cc2ccc(C(C)=O)cc2o1", "electron_affinity_ev": 2.511}
{"radical": "[CH2]C(=O)c1ccc2cc([N+](=O)[O-])oc2c1", "anion": "[CH2-]C(=O)c1ccc2cc([N+](=O)[O-])oc2c1", "electron_affinity_ev": 2.565}
{"radical": "CC(=O)c1ccc2cc([O])oc2c1", "anion": "CC(=O)c1ccc2cc([O-])oc2c1", "electron_affinity_ev": 2.813}
{"radical": "CC(=O)c1ccc2cc([S])oc2c1", "anion": "CC(=O)c1ccc2cc([S-])oc2c1", "electron_affinity_ev": 2.916}
{"radical": "CC(=O)c1ccc2cc(C([NH])=O)oc2c1", "anion": "CC(=O)c1ccc2cc(C([NH-])=O)oc2c1", "electron_affinity_ev": 3.456}
{"radical": "CC(C)(C)c1cc2ccc(C([O])=O)cc2o1", "anion": "CC(C)(C)c1cc2ccc(C(=O)[O-])cc2o1", "electron_affinity_ev": 3.572}